**Calculated electron affinities of radicals (isolated molecules, 298.15 K, ±3 kJ/mol)**

radical,anion,electron affinity (kJ/mol)
CC(CB([O])O)n1ncc(P(C)COc2cncn2C(F)(F)F)n1,CC(CB([O-])O)n1ncc(P(C)COc2cncn2C(F)(F)F)n1,335
CC(CBr)(C1=N[N]C(S(N)(=O)=O)=N1)C(N)N,CC(CBr)(c1n[n-]c(S(N)(=O)=O)n1)C(N)N,427
CC(CBr)(c1n[nH]c(S([NH])(=O)=O)n1)C(N)N,CC(CBr)(c1n[nH]c(S([NH-])(=O)=O)n1)C(N)N,395
CC(CBr)(c1n[nH]c(S(N)(=O)=O)n1)C([NH])N,CC(CBr)(c1n[nH]c(S(N)(=O)=O)n1)C([NH-])N,176
CC(CBr)C1=NN=N[N]1,CC(CBr)c1nnn[n-]1,410
CC([CH]C(=O)O)N1CCCC2CCCSC2N1,CC([CH-]C(=O)O)N1CCCC2CCCSC2N1,177
CC(CC([O])=O)N1CCCC2CCCSC2N1,CC(CC(=O)[O-])N1CCCC2CCCSC2N1,331
CC(CC(=O)O)N1CCCC2CCCSC2[N]1,CC(CC(=O)O)N1CCCC2CCCSC2[N-]1,139
CC([CH]C(=O)OB(O)O)OCc1cccc(C(=O)OC[N+](=O)[O-])c1,CC([CH-]C(=O)OB(O)O)OCc1cccc(C(=O)OC[N+](=O)[O-])c1,275
CC(CC(=O)OB([O])O)OCc1cccc(C(=O)OC[N+](=O)[O-])c1,CC(CC(=O)OB([O-])O)OCc1cccc(C(=O)OC[N+](=O)[O-])c1,389
CC([CH]C(=O)c1ccccc1)Oc1cc(F)c(C(=O)F)cc1C#N,CC([CH-]C(=O)c1ccccc1)Oc1cc(F)c(C(=O)F)cc1C#N,285
CC(CC(C)(C)c1cc(C[O])cc2cnncc12)c1ccccc1,CC(CC(C)(C)c1cc(C[O-])cc2cnncc12)c1ccccc1,259
C[C](CC(F)F)C(=O)c1cccc(C(=O)Oc2cccnc2)n1,C[C-](CC(F)F)C(=O)c1cccc(C(=O)Oc2cccnc2)n1,246
CC(CC(F)c1cc(C(F)F)ncn1)c1ccc(C=N[O])cc1,CC(CC(F)c1cc(C(F)F)ncn1)c1ccc(C=N[O-])cc1,210